Calculated positions (Å) and forces (eV/Å, ±0.009), a distorted molecule. Atoms in the order of the SMILES, hydrogens last

# COC[C@H]1C[C@H]1C(C)(C)C

Energy above the relaxed shape: 2.21 eV

atom,x (Å),y (Å),z (Å),Fx (eV/Å),Fy (eV/Å),Fz (eV/Å)
C1,-1.91,-1.92,-2.02,1.02,-1.63,-3.41
O2,-0.78,-1.68,-1.34,2.88,2.02,0.05
C3,-0.09,-0.51,-1.96,-0.78,0.03,3.21
C4,1.19,-0.25,-1.16,0.82,-3.66,-1.53
C5,1.63,1.12,-0.88,3.62,0.47,-0.74
C6,1.35,0.19,0.25,-0.76,0.41,-0.03
C7,0.24,0.48,1.23,1.05,-1.88,2.24
C8,-1.05,0.95,0.66,0.15,5.81,0.99
C9,-0.11,-0.86,2.00,1.04,1.16,-1.70
C10,0.87,1.45,2.27,-10.50,4.71,-3.46
H11,-1.69,-2.13,-3.12,-0.10,-0.22,0.95
H12,-2.37,-2.75,-1.61,-1.01,-1.58,0.76
H13,-2.54,-1.13,-2.09,-2.16,2.62,0.34
H14,0.23,-0.71,-2.96,-0.29,-0.31,-0.90
H15,-0.83,0.36,-1.89,1.02,-0.91,-0.39
H16,1.98,-1.09,-1.48,-1.52,2.14,0.64
H17,2.74,1.35,-1.10,-2.05,-0.12,0.39
H18,0.93,1.85,-1.18,-0.44,0.78,0.12
H19,2.23,-0.20,0.76,-0.09,-0.06,-0.20
H20,-1.73,1.35,1.49,0.81,-0.91,-1.09
H21,-0.91,1.91,-0.01,-0.15,-1.73,1.16
H22,-1.50,0.25,0.08,-1.54,-2.23,-1.47
H23,0.79,-1.24,2.45,0.42,-0.43,0.21
H24,-0.82,-0.68,2.75,-1.01,0.32,1.07
H25,-0.52,-1.56,1.29,0.00,-0.43,-0.14
H26,1.64,1.15,2.70,7.19,-2.84,3.71
H27,0.98,2.45,1.75,0.34,-1.05,0.75
H28,0.00,1.66,3.08,2.04,-0.49,-1.52